# Conformers of N=C(C[SiH3])c1ccc(F)cc1, calculated (gas phase, atoms numbered as in the SMILES, hydrogens last, ±0.1 kcal/mol)

conformer: shape | relative energy (kcal/mol)
1: N1-C2-C3-Si4 93°; N1-C2-C5-C6 3° | 0.00
2: N1-C2-C3-Si4 95°; N1-C2-C5-C6 -39° | 1.06
3: N1-C2-C3-Si4 81°; N1-C2-C5-C6 30° | 1.15